Relaxed molecules, calculated positions (Å). Atoms in the order of the SMILES, hydrogens last

CC(=O)CC(=N)CCCl

{"atoms": ["C", "C", "O", "C", "C", "N", "C", "C", "Cl", "H", "H", "H", "H", "H", "H", "H", "H", "H", "H"],
 "positions": [[-0.246, 0.218, 2.863], [-0.499, 0.805, 1.504], [-0.312, 1.974, 1.243], [-0.955, -0.17, 0.429], [0.283, -0.664, -0.285], [0.78, -1.778, 0.08], [0.859, 0.247, -1.337], [0.015, 0.315, -2.598], [-0.104, -1.284, -3.385], [-1.202, -0.057, 3.312], [0.262, 0.938, 3.497], [0.337, -0.698, 2.764], [-1.617, 0.361, -0.252], [-1.465, -1.024, 0.868], [1.619, -1.986, -0.461], [0.918, 1.26, -0.929], [1.866, -0.082, -1.594], [0.462, 0.988, -3.323], [-1.001, 0.639, -2.393]]}

OCC/C(=N\O)c1cccs1

{"atoms": ["O", "C", "C", "C", "N", "O", "C", "C", "C", "C", "S", "H", "H", "H", "H", "H", "H", "H", "H", "H"],
 "positions": [[-2.833, -0.674, -1.149], [-1.743, -1.373, -0.581], [-0.394, -0.962, -1.163], [0.028, 0.412, -0.722], [-0.288, 1.505, -1.32], [-1.099, 1.263, -2.446], [0.835, 0.566, 0.484], [1.267, -0.418, 1.339], [2.019, 0.089, 2.43], [2.144, 1.448, 2.38], [1.35, 2.121, 1.022], [-2.499, 0.108, -1.597], [-1.899, -2.436, -0.772], [-1.732, -1.226, 0.503], [-0.446, -0.992, -2.251], [0.362, -1.679, -0.846], [-1.229, 2.148, -2.794], [1.049, -1.466, 1.2], [2.446, -0.523, 3.209], [2.662, 2.09, 3.073]]}